Calculated proton affinities (isolated molecules, 298.15 K, machine-learned potential, ±3 kJ/mol)

CC(=O)c1cccc2ccc([N+](=O)[O-])cc12

| ion formed | atom | proton affinity (kJ/mol) |
| --- | --- | --- |
| CC(=[OH+])c1cccc2ccc([N+](=O)[O-])cc12 | O | 845 |

CC(C)(C)c1ccc2cccc(C#N)c2c1

| ion formed | atom | proton affinity (kJ/mol) |
| --- | --- | --- |
| CC(C)(C)c1ccc2cccc(C#[NH+])c2c1 | N | 835 |